## Computed tautomers (gas phase, 298.15 K, from a machine-learned potential, ±0.4 kcal/mol)

tautomer A: tautomer B; ΔH (A to B) (kcal/mol); ΔG (A to B) (kcal/mol)
COC(=O)CCN: COC(O)=CCN; 23.4; 23.6
Nc1ccncc1S: N=c1cc[nH]cc1S; 14.0; 14.1
Nc1ccncc1S: N=C1CC=NCC1=S; 34.6; 34.3
Nc1ccncc1S: NC1=CC=NCC1=S; 23.3; 23.0
Nc1ccncc1S: N=C1C=CNCC1=S; 31.4; 31.4
C#Cc1cnn[nH]1: C#Cc1c[nH]nn1; 0.4; 0.4
C#Cc1cnn[nH]1: C#Cc1cn[nH]n1; -3.0; -3.0
O=C(O)C1C=CCCC1: OC(O)=C1C=CCCC1; 20.2; 19.8
ON=CCl: O=NCCl; 17.7; 16.9
[SiH3]C1CC1C=CS: [SiH3]C1CC1CC=S; 2.0; 1.9
Cc1cnncc1NO: Cc1c[nH]ncc1=NO; -0.9; -1.0
Cc1cnncc1NO: CC1=CNNC=C1N=O; 31.9; 31.7
O=[N+]([O-])C1OCCCS1: [O-][N+](O)=C1OCCCS1; 14.7; 14.1